**Conformers (calculated, gas phase, atoms numbered as in the SMILES, hydrogens last, from a machine-learned potential, ±0.1 kcal/mol)**

C[S@@](=O)c1nccc(Cc2ccccc2)n1:

{"conformer": "1", "shape": "C1-S2-C4-N5 67°; C7-C8-C9-C10 -101°; C8-C9-C10-C11 -71°", "relative_energy_kcal_per_mol": 0.00}
{"conformer": "2", "shape": "C1-S2-C4-N5 66°; C7-C8-C9-C10 -99°; C8-C9-C10-C11 111°", "relative_energy_kcal_per_mol": 0.00}
{"conformer": "3", "shape": "C1-S2-C4-N5 63°; C7-C8-C9-C10 -101°; C8-C9-C10-C11 107°", "relative_energy_kcal_per_mol": 0.00}
{"conformer": "4", "shape": "C1-S2-C4-N5 67°; C7-C8-C9-C10 70°; C8-C9-C10-C11 65°", "relative_energy_kcal_per_mol": 0.59}

C[S@@](=O)c1nccc(Cl)n1:

{"conformer": "1", "shape": "C1-S2-C4-N5 -118°", "relative_energy_kcal_per_mol": 0.00}
{"conformer": "2", "shape": "C1-S2-C4-N5 66°", "relative_energy_kcal_per_mol": 0.14}